Computed bond strengths (isolated molecules, 298.15 K, ±0.6 kcal/mol):

c1cc(C2CC2)nnc1C1CC1:

bond: radicals formed | bond dissociation enthalpy (kcal/mol)
C-H: c1cc(C2CC2)nnc1[C]1CC1 + hydrogen atom ([H]) | 101.3
C-H: [CH]1CC1c1ccc(C2CC2)nn1 + hydrogen atom ([H]) | 108.8
C-H: [c]1cc(C2CC2)nnc1C1CC1 + hydrogen atom ([H]) | 110.9
C-C: [c]1ccc(C2CC2)nn1 + [CH]1CC1 | 112.3

c1ccc(-c2ccc(C3CC3)nn2)cc1:

C-H: c1ccc(-c2ccc([C]3CC3)nn2)cc1 + hydrogen atom ([H]) | 99.6
C-H: [CH]1CC1c1ccc(-c2ccccc2)nn1 + hydrogen atom ([H]) | 108.6
C-H: [c]1cc(C2CC2)nnc1-c1ccccc1 + hydrogen atom ([H]) | 109.7
C-H: [c]1cc(-c2ccccc2)nnc1C1CC1 + hydrogen atom ([H]) | 109.7
C-C: [c]1ccc(-c2ccccc2)nn1 + [CH]1CC1 | 111.5
C-H: [c]1cccc(-c2ccc(C3CC3)nn2)c1 + hydrogen atom ([H]) | 111.5
C-H: [c]1ccc(-c2ccc(C3CC3)nn2)cc1 + hydrogen atom ([H]) | 111.7
C-H: [c]1ccccc1-c1ccc(C2CC2)nn1 + hydrogen atom ([H]) | 113.4
C-C: phenyl radical ([c]1ccccc1) + [c]1ccc(C2CC2)nn1 | 114.6